Conformers, computed (isolated molecules, atoms numbered as in the SMILES, hydrogens last, ±0.4 kJ/mol)

C[C@@H]1C[C@H](Nc2ccc(OC(F)(F)F)cc2C(F)F)C1:

conformer: shape | relative energy (kJ/mol)
1: C3-C4-N5-C6 -175°; C4-N5-C6-C7 -7°; C8-C9-O10-C11 -92°; C9-O10-C11-F12 180°; C15-C16-C17-F18 120° | 0.00
2: C3-C4-N5-C6 79°; C4-N5-C6-C7 -7°; C8-C9-O10-C11 -89°; C9-O10-C11-F12 62°; C15-C16-C17-F18 1° | 1.93
3: C3-C4-N5-C6 179°; C4-N5-C6-C7 8°; C8-C9-O10-C11 -4°; C9-O10-C11-F12 -178°; C15-C16-C17-F18 -119° | 6.42
4: C3-C4-N5-C6 175°; C4-N5-C6-C7 11°; C8-C9-O10-C11 4°; C9-O10-C11-F12 -62°; C15-C16-C17-F18 -1° | 6.54
5: C3-C4-N5-C6 178°; C4-N5-C6-C7 9°; C8-C9-O10-C11 -149°; C9-O10-C11-F12 -74°; C15-C16-C17-F18 0° | 6.69

C[C@H]1C[C@](O)(CSc2cc3c(c(O)n2)CC3)CCN1:

1: C3-C4-O5-H26 -124°; C3-C4-C6-S7 -175°; C4-C6-S7-C8 -93°; C6-S7-C8-C9 -155°; C11-C12-O13-H30 -179°; C1 on C2 equatorial; O5 on C4 equatorial; C6 on C4 axial; hydrogen bond O5-H···N14 1.85 Å | 0.00
2: C3-C4-O5-H26 -176°; C3-C4-C6-S7 169°; C4-C6-S7-C8 94°; C6-S7-C8-C9 -155°; C11-C12-O13-H30 -178°; C1 on C2 equatorial; O5 on C4 equatorial; C6 on C4 axial | 1.94
3: C3-C4-O5-H26 -169°; C3-C4-C6-S7 -179°; C4-C6-S7-C8 -152°; C6-S7-C8-C9 170°; C11-C12-O13-H30 180°; C1 on C2 equatorial; O5 on C4 equatorial; C6 on C4 axial | 9.33
4: C3-C4-O5-H26 -65°; C3-C4-C6-S7 72°; C4-C6-S7-C8 -97°; C6-S7-C8-C9 172°; C11-C12-O13-H30 0°; C1 on C2 equatorial; O5 on C4 equatorial; C6 on C4 axial | 13.29
5: C3-C4-O5-H26 69°; C3-C4-C6-S7 -180°; C4-C6-S7-C8 -86°; C6-S7-C8-C9 149°; C11-C12-O13-H30 -180°; C1 on C2 equatorial; O5 on C4 equatorial; C6 on C4 axial | 16.30

C[C@H]1C[C@@](O)(CSc2cc3c(c(O)n2)CC3)CCN1:

1: C3-C4-O5-H26 66°; C3-C4-C6-S7 -66°; C4-C6-S7-C8 89°; C6-S7-C8-C9 -157°; C11-C12-O13-H30 -178°; C1 on C2 equatorial; O5 on C4 axial; C6 on C4 equatorial | 0.00
2: C3-C4-O5-H26 168°; C3-C4-C6-S7 -175°; C4-C6-S7-C8 113°; C6-S7-C8-C9 169°; C11-C12-O13-H30 177°; C1 on C2 equatorial; O5 on C4 axial; C6 on C4 equatorial | 5.25
3: C3-C4-O5-H26 53°; C3-C4-C6-S7 63°; C4-C6-S7-C8 92°; C6-S7-C8-C9 -163°; C11-C12-O13-H30 -180°; C1 on C2 equatorial; O5 on C4 axial; C6 on C4 equatorial | 8.94
4: C3-C4-O5-H26 -176°; C3-C4-C6-S7 64°; C4-C6-S7-C8 -180°; C6-S7-C8-C9 178°; C11-C12-O13-H30 -180°; C1 on C2 equatorial; O5 on C4 axial; C6 on C4 equatorial | 13.94
5: C3-C4-O5-H26 -69°; C3-C4-C6-S7 -174°; C4-C6-S7-C8 -156°; C6-S7-C8-C9 177°; C11-C12-O13-H30 179°; C1 on C2 equatorial; O5 on C4 axial; C6 on C4 equatorial | 17.61

C[C@H]1C[C@](O)(NN)C[C@H](/C=N\O)N1C#C[C@@H](N)S(N)(=O)=O:

1: C3-C4-O5-H28 175°; C3-C4-N6-N7 174°; C4-N6-N7-H30 138°; C8-C9-C10-N11 73°; C10-N11-O12-H36 177° | 0.00
2: C3-C4-O5-H28 -176°; C3-C4-N6-N7 167°; C4-N6-N7-H30 140°; C8-C9-C10-N11 -63°; C10-N11-O12-H36 180°; hydrogen bond N19-H···N11 2.13 Å | 4.52
3: C3-C4-O5-H28 66°; C3-C4-N6-N7 -177°; C4-N6-N7-H30 163°; C8-C9-C10-N11 166°; C10-N11-O12-H36 151°; hydrogen bond O12-H···O20 1.94 Å; hydrogen bond N19-H···N11 2.07 Å | 7.36
4: C3-C4-O5-H28 82°; C3-C4-N6-N7 176°; C4-N6-N7-H30 -32°; C8-C9-C10-N11 78°; C10-N11-O12-H36 177° | 21.02
5: C3-C4-O5-H28 -176°; C3-C4-N6-N7 51°; C4-N6-N7-H30 150°; C8-C9-C10-N11 80°; C10-N11-O12-H36 177° | 22.05

C[C@H]1C[C@H](O)[C@H]2CCO[C@H]3CCOC[C@]132:

conformer: shape; relative energy (kJ/mol)
1: C3-C4-O5-H23 176°; 0.00
2: C3-C4-O5-H23 179°; 11.48
3: C3-C4-O5-H23 74°; 11.79
4: C3-C4-O5-H23 -180°; 18.06

C[C@H]1C[C@H](O)[C@H]2CCO[C@H]3CCOC[C@@]132:

conformer: shape | relative energy (kJ/mol)
1: C3-C4-O5-H23 61°; C4 on C6 equatorial; C11 on C10 equatorial; C14 on C15 equatorial; C2 on C15 axial; O9 on C10 equatorial; C2 on C15 axial; C6 on C15 equatorial | 0.00
2: C3-C4-O5-H23 69° | 9.74
3: C3-C4-O5-H23 -55° | 10.96
4: C3-C4-O5-H23 57° | 16.57
5: C3-C4-O5-H23 -45° | 21.81